Reaction thermochemistry (computed, gas phase, 298.15 K, ±0.03 eV)

reaction                                                                              type                                             reaction enthalpy (eV)  ΔG (eV)
CP(C)n1ccnc1 + ClCl (chlorine) -> CP(CCl)n1ccnc1 + Cl (hydrogen chloride)             chlorination of a saturated carbon               -1.076                  -1.058
CP(C)n1ccnc1 + O[N+](=O)[O-] (nitric acid) -> CP(C)n1cnc([N+](=O)[O-])c1 + O (water)  nitration of the aromatic ring with nitric acid  -1.237                  -1.177
COC(=O)C(O)C(O)C=O + CN (methylamine) -> CN=CC(O)C(O)C(=O)OC + O (water)              imine formation with methylamine                 -0.229                  -0.165
COC(=O)C(O)C(O)C=O + [H][H] (hydrogen) -> COC(=O)C(O)C(O)CO                           hydrogenation of the C=O bond                    -0.832                  -0.443
CC(=O)NC1CCN(Cl)C(=O)C1 + C (methane) -> CC (ethane) + O=CNC1CCN(Cl)C(=O)C1           exchange of groups with methane                  0.398                   0.388
CC(=O)NC1CCN(Cl)C(=O)C1 + O (water) -> CC(=O)O (acetic acid) + NC1CCN(Cl)C(=O)C1      hydrolysis of the C(=O)-N bond                   0.218                   0.169